Enthalpies of homolysis (computed, gas phase, 298.15 K, some bonds left out, from a machine-learned potential, ±0.5 kcal/mol)

**C#CCC(O)=CC(=O)CSC**

| bond | radicals formed | enthalpy of homolysis (kcal/mol) |
| --- | --- | --- |
| C-S | C#CCC(O)=CC([CH2])=O + C[S] | 67.0 |
| C-S | C#CCC(O)=CC(=O)C[S] + [CH3] (methyl radical) | 75.3 |
| C-C | C#CCC(O)=C[C]=O + [CH2]SC | 81.0 |
| C-H | C#C[CH]C(O)=CC(=O)CSC + [H] (hydrogen atom) | 81.3 |
| C-H | C#CCC(O)=CC(=O)[CH]SC + [H] (hydrogen atom) | 83.6 |
| C-H | C#CCC(O)=CC(=O)CS[CH2] + [H] (hydrogen atom) | 94.5 |
| O-H | C#CCC([O])=CC(=O)CSC + [H] (hydrogen atom) | 95.1 |
| C-C | [CH]=C(O)CC#C + CSC[C]=O | 110.2 |
| C-C | [C]#C + [CH2]C(O)=CC(=O)CSC | 112.6 |
| C-H | C#CCC(O)=[C]C(=O)CSC + [H] (hydrogen atom) | 117.5 |
| C-O | C#CC[C]=CC(=O)CSC + [OH] (hydroxyl radical) | 120.9 |
| C-H | [C]#CCC(O)=CC(=O)CSC + [H] (hydrogen atom) | 133.7 |

**C#Cc1ccc(N(C)C)o1**

| bond | radicals formed | enthalpy of homolysis (kcal/mol) |
| --- | --- | --- |
| C-N | C#Cc1ccc([N]C)o1 + [CH3] (methyl radical) | 60.4 |
| C-H | C#Cc1ccc(N([CH2])C)o1 + [H] (hydrogen atom) | 91.9 |
| C-N | C#Cc1cc[c]o1 + C[N]C | 105.2 |
| C-H | [C]#Cc1ccc(N(C)C)o1 + [H] (hydrogen atom) | 115.8 |
| C-H | C#Cc1c[c]c(N(C)C)o1 + [H] (hydrogen atom) | 119.5 |
| C-H | C#Cc1[c]cc(N(C)C)o1 + [H] (hydrogen atom) | 119.9 |
| C-C | [C]#C + CN(C)c1cc[c]o1 | 147.9 |

**COC(=O)C=CCOO**

| bond | radicals formed | enthalpy of homolysis (kcal/mol) |
| --- | --- | --- |
| O-O | COC(=O)C=CC[O] + [OH] (hydroxyl radical) | 43.8 |
| C-O | [CH2]C=CC(=O)OC + [O]O | 52.4 |
| O-H | COC(=O)C=CCO[O] + [H] (hydrogen atom) | 86.1 |
| C-O | [CH3] (methyl radical) + [O]C(=O)C=CCOO | 87.7 |
| C-H | [CH2]OC(=O)C=CCOO + [H] (hydrogen atom) | 99.2 |
| C-O | C[O] (methoxy radical) + O=[C]C=CCOO | 100.0 |
| C-C | CO[C]=O + [CH]=CCOO | 106.0 |
| C-H | COC(=O)C=[C]COO + [H] (hydrogen atom) | 110.3 |
| C-H | COC(=O)[C]=CCOO + [H] (hydrogen atom) | 112.7 |

**CP(C)COP(=O)(O)OP(=O)(O)O**

| bond | radicals formed | enthalpy of homolysis (kcal/mol) |
| --- | --- | --- |
| C-P | [CH3] (methyl radical) + C[P]COP(=O)(O)OP(=O)(O)O | 76.2 |
| C-P | C[P]C + [CH2]OP(=O)(O)OP(=O)(O)O | 76.3 |
| C-O | [CH2]P(C)C + [O]P(=O)(O)OP(=O)(O)O | 91.8 |
| C-H | CP(C)[CH]OP(=O)(O)OP(=O)(O)O + [H] (hydrogen atom) | 97.0 |
| C-H | [CH2]P(C)COP(=O)(O)OP(=O)(O)O + [H] (hydrogen atom) | 97.7 |
| O-P | CP(C)C[O] + O=[P](O)OP(=O)(O)O | 110.2 |
| O-H | CP(C)COP(=O)(O)OP([O])(=O)O + [H] (hydrogen atom) | 120.9 |
| O-H | CP(C)COP([O])(=O)OP(=O)(O)O + [H] (hydrogen atom) | 121.7 |
| O-P | CP(C)COP([O])(=O)O + O=[P](O)O | 123.4 |
| O-P | CP(C)CO[P](=O)O + [O]P(=O)(O)O | 124.3 |
| O-P | CP(C)CO[P](=O)OP(=O)(O)O + [OH] (hydroxyl radical) | 127.4 |
| O-P | CP(C)COP(=O)(O)O[P](=O)O + [OH] (hydroxyl radical) | 128.8 |